**Molecules in contact, calculated (isolated molecules, best geometry found, against the relaxed molecules far apart, ±0.1 kcal/mol)**

pair,binding energy (kcal/mol),closest contact
CCl (chloromethane) with CC(C)C (isobutane),2.0,H···H 2.50 Å
C1CO1 (ethylene oxide) with CSSC (dimethyl disulfide),4.1,O···H 2.33 Å
OC1C=C1 with c1cnc[nH]1,7.1,O···H 1.92 Å
CN(C)C (trimethylamine) with C#N (hydrogen cyanide),7.4,N···H 2.00 Å
CC(=O)/C=C/N with C#N (hydrogen cyanide),7.7,O···H 1.94 Å
C/N=C/CF with Br (hydrogen bromide),7.8,N···H 1.66 Å
[OH-] (hydroxide) with CC(C)=O (acetone),21.9,O···H 1.98 Å
[NH4+] (ammonium) with NO (hydroxylamine),23.9,H···N 1.70 Å